**Enthalpies of homolysis of CC(=O)NC1CCS1 (calculated, gas phase, 298.15 K, machine-learned potential, ±0.5 kcal/mol)**

bond	radicals formed	enthalpy of homolysis (kcal/mol)
C-C	[CH3] + O=[C]NC1CCS1	88.6
C-N	CC([NH])=O + [CH]1CCS1	92.0
C-H	CC(=O)N[C]1CCS1 + [H]	92.7
C-H	CC(=O)NC1C[CH]S1 + [H]	94.2
C-N	C[C]=O + [NH]C1CCS1	94.8
C-H	[CH2]C(=O)NC1CCS1 + [H]	98.3
C-H	CC(=O)NC1[CH]CS1 + [H]	99.8
N-H	CC(=O)[N]C1CCS1 + [H]	105.2